**Isomers of C13H13F3O, calculated (gas phase, 298.15 K, machine-learned potential, ±0.7 kcal/mol)**

isomer,ΔH relative to the lowest isomer listed (kcal/mol)
C=CCO[C@@H](C=C)c1ccc(C(F)(F)F)cc1,13.6
C=C[C@@H](OC/C=C/C(F)(F)F)c1ccccc1,12.4
C=CCOC/C=C/c1ccc(C(F)(F)F)cc1,12.4
C=C(/C=C/CCO)c1ccc(C(F)(F)F)cc1,0.0